Proton affinities (computed, isolated molecules, 298.15 K, ±2 kJ/mol):

CC(=O)NN1CCOC(C=O)C1

ion formed,atom,proton affinity (kJ/mol)
CC(=O)N[NH+]1CCOC(C=O)C1,N,921
CC(=O)NN1CCOC(C=[OH+])C1,O,825

CC(=O)CC1COC1=O

ion formed,atom,proton affinity (kJ/mol)
CC(=O)CC1COC1=[OH+],O,851
CC(=[OH+])CC1COC1=O,O,851

CC(=O)NC(N)C(=O)O

ion formed,atom,proton affinity (kJ/mol)
CC(=O)NC([NH3+])C(=O)O,N,903
CC(=[OH+])NC(N)C(=O)O,O,902

N#Cc1cc(=O)[nH]c(=O)[nH]1

ion formed,atom,proton affinity (kJ/mol)
[NH+]#Cc1cc(=O)[nH]c(=O)[nH]1,N,718

C#CCCCC(Cl)S(C)=O

ion formed,atom,proton affinity (kJ/mol)
C#CCCCC(Cl)S(C)=[OH+],O,882

[N-]=[N+]=Nc1ncccc1C(N)=O

ion formed,atom,proton affinity (kJ/mol)
[N-]=[N+]=Nc1ncccc1C(N)=[OH+],O,897
[N-]=[N+]=Nc1[nH+]cccc1C(N)=O,N,894

COC(=O)CC#CCS(C)(=O)=O

ion formed,atom,proton affinity (kJ/mol)
COC(=[OH+])CC#CCS(C)(=O)=O,O,885
COC(=O)CC#CCS(C)(=O)=[OH+],O,883